Bond strengths (computed, isolated molecules, 298.15 K, machine-learned potential, ±0.5 kcal/mol):

C=Cc1cc(C=C)[nH]n1:

bond: radicals formed | bond dissociation enthalpy (kcal/mol)
C-C: C=Cc1c[c][nH]n1 + vinyl radical, [CH]=C | 123.6
C-C: vinyl radical, [CH]=C + C=Cc1c[c]n[nH]1 | 122.4
C-H: C=Cc1[c]c(C=C)[nH]n1 + hydrogen atom, [H] | 120.4
C-H: [CH]=Cc1cc(C=C)[nH]n1 + hydrogen atom, [H] | 111.4
C-H: [CH]=Cc1cc(C=C)n[nH]1 + hydrogen atom, [H] | 110.9
C-H: C=[C]c1cc(C=C)[nH]n1 + hydrogen atom, [H] | 107.5
C-H: C=[C]c1cc(C=C)n[nH]1 + hydrogen atom, [H] | 104.8
N-H: C=CC1=CC(C=C)=N[N]1 + hydrogen atom, [H] | 96.0

C=Cc1cc(C=O)n[nH]1:

C-C: vinyl radical, [CH]=C + O=Cc1c[c][nH]n1 | 124.0
C-H: C=Cc1[c]c(C=O)n[nH]1 + hydrogen atom, [H] | 122.1
C-H: [CH]=Cc1cc(C=O)n[nH]1 + hydrogen atom, [H] | 110.9
C-H: C=[C]c1cc(C=O)n[nH]1 + hydrogen atom, [H] | 105.3
C-C: C=Cc1c[c]n[nH]1 + formyl radical, [CH]=O | 104.2
N-H: C=CC1=CC(C=O)=N[N]1 + hydrogen atom, [H] | 102.2
C-H: C=Cc1cc([C]=O)n[nH]1 + hydrogen atom, [H] | 92.2

C=Cc1cc(CN)n[nH]1:

C-C: vinyl radical, [CH]=C + NCc1c[c][nH]n1 | 123.1
C-H: C=Cc1[c]c(CN)n[nH]1 + hydrogen atom, [H] | 120.4
C-H: [CH]=Cc1cc(CN)n[nH]1 + hydrogen atom, [H] | 110.9
C-H: C=[C]c1cc(CN)n[nH]1 + hydrogen atom, [H] | 104.8
C-C: C=Cc1c[c]n[nH]1 + [CH2]N | 101.3
N-H: C=Cc1cc(C[NH])n[nH]1 + hydrogen atom, [H] | 100.7
N-H: C=CC1=CC(CN)=N[N]1 + hydrogen atom, [H] | 98.5
C-H: C=Cc1cc([CH]N)n[nH]1 + hydrogen atom, [H] | 81.0
C-N: [CH2]c1cc(C=C)[nH]n1 + amino radical, [NH2] | 75.2

C=Cc1cc(CO)[nH]n1:

C-C: vinyl radical, [CH]=C + OCc1c[c]n[nH]1 | 122.2
C-H: C=Cc1[c]c(CO)[nH]n1 + hydrogen atom, [H] | 120.3
C-H: [CH]=Cc1cc(CO)[nH]n1 + hydrogen atom, [H] | 111.4
C-H: C=[C]c1cc(CO)[nH]n1 + hydrogen atom, [H] | 107.5
C-C: C=Cc1c[c][nH]n1 + [CH2]O | 106.9
O-H: C=Cc1cc(C[O])[nH]n1 + hydrogen atom, [H] | 105.5
N-H: C=CC1=N[N]C(CO)=C1 + hydrogen atom, [H] | 100.1
C-H: C=Cc1cc([CH]O)[nH]n1 + hydrogen atom, [H] | 84.6
C-O: [CH2]c1cc(C=C)n[nH]1 + hydroxyl radical, [OH] | 81.4